# Isomers, computed (isolated molecules, 298.15 K)

## C13H14F2O2 (±3 kJ/mol)

isomer	ΔH relative to the lowest isomer listed (kJ/mol)
C=CO[C@@H](/C=C/C(F)F)c1ccc(OC)cc1	161.2
C=C[C@@H](O/C=C/C(F)F)c1ccc(OC)cc1	160.5
C=C(CO/C=C\c1ccc(OC)cc1)C(F)F	157.4
COc1ccc([C@@H]2CC[C@@H](C(F)F)C2=O)cc1	0.0

## C15H20N6O2 (±4 kJ/mol)

isomer	ΔH relative to the lowest isomer listed (kJ/mol)
CN(c1cc2nnncc2cn1)[C@@H]1C[C@@H](/C=N/O)CCCCO1	320.4
COC(=O)[C@@H]1CCc2nc[nH]c2[C@H]1N(N)CCc1ncccn1	0.0

## C12H14FN (±1 kJ/mol)

isomer	ΔH relative to the lowest isomer listed (kJ/mol)
C=C[C@@H](F)N/C=C/Cc1ccccc1	2.0
C=C[C@@H](F)N/C=C\Cc1ccccc1	0.0

## C7H10O2 (±0.8 kJ/mol)

isomer	ΔH relative to the lowest isomer listed (kJ/mol)
OC[C@H]1C=C[C@H](O)C=C1	0.4
OC[C@H]1C=C[C@@H](O)C=C1	0.0